# Calculated heats of reaction (isolated molecules, 298.15 K, ±0.8 kcal/mol)

reaction	type	heat of reaction (kcal/mol)
O=Cc1ccc(-c2ccccc2)o1 + methane, C → formaldehyde, C=O + Cc1ccc(-c2ccccc2)o1	exchange of groups with methane	10.4
O=Cc1ccc(-c2ccccc2)o1 + hydrogen cyanide, C#N → N#CC(O)c1ccc(-c2ccccc2)o1	addition of hydrogen cyanide to the carbonyl group	-8.3
O=Cc1ccc(-c2ccccc2)o1 + nitric acid, O[N+](=O)[O-] → O=Cc1cc([N+](=O)[O-])c(-c2ccccc2)o1 + water, O	nitration of the aromatic ring with nitric acid	-22.8
O=Cc1ccc(-c2ccccc2)o1 + methylamine, CN → CN=Cc1ccc(-c2ccccc2)o1 + water, O	imine formation with methylamine	-5.4
CC(C)(CF)c1ccccc1 + chlorine, ClCl → CC(C)(CF)c1cccc(Cl)c1 + hydrogen chloride, Cl	chlorination of the aromatic ring	-29.1
CC(C)(CF)c1ccccc1 + chlorine, ClCl → CC(C)(CF)c1ccccc1Cl + hydrogen chloride, Cl	chlorination of the aromatic ring	-25.6
CC(C)(CF)c1ccccc1 + nitric acid, O[N+](=O)[O-] → CC(C)(CF)c1ccc([N+](=O)[O-])cc1 + water, O	nitration of the aromatic ring with nitric acid	-30.5
CC(C)(CF)c1ccccc1 + methane, C → isopropylbenzene, CC(C)c1ccccc1 + CCF	exchange of groups with methane	3.3
CS(=O)(=O)CC(=O)OCC(=O)O + methane, C → acetic acid, CC(=O)O + COC(=O)CS(C)(=O)=O	exchange of groups with methane	1.0
CS(=O)(=O)CC(=O)OCC(=O)O + water, O → CS(=O)(=O)CC(=O)O + O=C(O)CO	hydrolysis of the C(=O)-O bond	2.1
CS(=O)(=O)CC(=O)OCC(=O)O + chlorine, ClCl → CS(=O)(=O)C(Cl)C(=O)OCC(=O)O + hydrogen chloride, Cl	chlorination of a saturated carbon	-21.6
CS(=O)(=O)CC(=O)OCC(=O)O + methane, C → CCS(C)(=O)=O + O=COCC(=O)O	exchange of groups with methane	6.4
COc1ccc2nc(NC(C)=O)[nH]c2c1 + chlorine, ClCl → COc1ccc2nc(NC(C)=O)[nH]c2c1Cl + hydrogen chloride, Cl	chlorination of the aromatic ring	-27.4
COc1ccc2nc(NC(C)=O)[nH]c2c1 + water, O → acetic acid, CC(=O)O + COc1ccc2nc(N)[nH]c2c1	hydrolysis of the C(=O)-N bond	5.9
COc1ccc2nc(NC(C)=O)[nH]c2c1 + chlorine, ClCl → COc1cc2[nH]c(NC(C)=O)nc2cc1Cl + hydrogen chloride, Cl	chlorination of the aromatic ring	-27.2
COc1ccc2nc(NC(C)=O)[nH]c2c1 + chlorine, ClCl → COc1ccc2nc(NC(=O)CCl)[nH]c2c1 + hydrogen chloride, Cl	chlorination of a saturated carbon	-25.7
O=[N+]([O-])c1ccc2ccc(C3CC3)cc2n1 + chlorine, ClCl → O=[N+]([O-])c1ccc2ccc(C3CC3Cl)cc2n1 + hydrogen chloride, Cl	chlorination of a saturated carbon	-27.5
O=[N+]([O-])c1ccc2ccc(C3CC3)cc2n1 + chlorine, ClCl → O=[N+]([O-])c1ccc2ccc(C3CC3)c(Cl)c2n1 + hydrogen chloride, Cl	chlorination of the aromatic ring	-25.6
O=[N+]([O-])c1ccc2ccc(C3CC3)cc2n1 + 3 hydrogen, [H][H] → Nc1ccc2ccc(C3CC3)cc2n1 + 2 water, O	reduction of the nitro group with hydrogen	-117.8
O=[N+]([O-])c1ccc2ccc(C3CC3)cc2n1 + nitric acid, O[N+](=O)[O-] → O=[N+]([O-])c1ccc2ccc(C3CC3)c([N+](=O)[O-])c2n1 + water, O	nitration of the aromatic ring with nitric acid	-22.1
CP(C)CC(=O)Cc1ccco1 + hydrogen, [H][H] → CP(C)CC(O)Cc1ccco1	hydrogenation of the C=O bond	-14.3
CP(C)CC(=O)Cc1ccco1 + methanol, CO → COC(O)(Cc1ccco1)CP(C)C	addition of methanol to the carbonyl group	-9.4
CP(C)CC(=O)Cc1ccco1 + methane, C → 2-(2-oxopropyl)furan, CC(=O)Cc1ccco1 + CP(C)C	exchange of groups with methane	3.2
CP(C)CC(=O)Cc1ccco1 + chlorine, ClCl → CP(C)CC(=O)C(Cl)c1ccco1 + hydrogen chloride, Cl	chlorination of a saturated carbon	-25.1